**Conformers, calculated (gas phase, atoms numbered as in the SMILES, hydrogens last, ±0.4 kJ/mol)**

O/N=C\c1cccc(OC(F)(F)F)c1

| conformer | shape | energy above the lowest (kJ/mol) |
| --- | --- | --- |
| 1 | H15-O1-N2-C3 -180°; N2-C3-C4-C5 -179°; C7-C8-O9-C10 -175°; C8-O9-C10-F11 177° | 0.0 |
| 2 | H15-O1-N2-C3 -180°; N2-C3-C4-C5 180°; C7-C8-O9-C10 4°; C8-O9-C10-F11 178° | 0.4 |
| 3 | H15-O1-N2-C3 180°; N2-C3-C4-C5 -1°; C7-C8-O9-C10 -3°; C8-O9-C10-F11 -60° | 1.2 |
| 4 | H15-O1-N2-C3 -180°; N2-C3-C4-C5 -3°; C7-C8-O9-C10 174°; C8-O9-C10-F11 -58° | 1.3 |

O/N=C/c1cccc(Sc2ccc3ncccc3c2O)n1

| conformer | shape | energy above the lowest (kJ/mol) |
| --- | --- | --- |
| 1 | H22-O1-N2-C3 -180°; N2-C3-C4-C5 1°; C7-C8-S9-C10 -140°; C8-S9-C10-C11 120°; C18-C19-O20-H32 -147°; hydrogen bond O20-H···N21 1.77 Å | 0.0 |
| 2 | H22-O1-N2-C3 -180°; N2-C3-C4-C5 -1°; C7-C8-S9-C10 -162°; C8-S9-C10-C11 94°; C18-C19-O20-H32 -179° | 4.7 |
| 3 | H22-O1-N2-C3 -180°; N2-C3-C4-C5 1°; C7-C8-S9-C10 -171°; C8-S9-C10-C11 88°; C18-C19-O20-H32 -180° | 4.7 |

O/N=C\c1cccc(Sc2ccc3ncccc3c2O)n1

| conformer | shape | energy above the lowest (kJ/mol) |
| --- | --- | --- |
| 1 | H22-O1-N2-C3 1°; N2-C3-C4-C5 179°; C7-C8-S9-C10 171°; C8-S9-C10-C11 -93°; C18-C19-O20-H32 -179°; hydrogen bond O1-H···N21 1.76 Å | 0.0 |
| 2 | H22-O1-N2-C3 -179°; N2-C3-C4-C5 -3°; C7-C8-S9-C10 140°; C8-S9-C10-C11 -121°; C18-C19-O20-H32 147°; hydrogen bond O20-H···N21 1.77 Å | 2.5 |
| 3 | H22-O1-N2-C3 -179°; N2-C3-C4-C5 -2°; C7-C8-S9-C10 0°; C8-S9-C10-C11 89°; C18-C19-O20-H32 178° | 3.8 |
| 4 | H22-O1-N2-C3 -180°; N2-C3-C4-C5 -2°; C7-C8-S9-C10 -172°; C8-S9-C10-C11 93°; C18-C19-O20-H32 179° | 6.5 |
| 5 | H22-O1-N2-C3 180°; N2-C3-C4-C5 -1°; C7-C8-S9-C10 -170°; C8-S9-C10-C11 97°; C18-C19-O20-H32 179° | 6.6 |

O/N=C\c1cccc2cnccc12

| conformer | shape | energy above the lowest (kJ/mol) |
| --- | --- | --- |
| 1 | H14-O1-N2-C3 176°; N2-C3-C4-C5 37° | 0.0 |
| 2 | H14-O1-N2-C3 -178°; N2-C3-C4-C5 121° | 2.0 |

O/N=C/c1cccc2cnnnc12

| conformer | shape | energy above the lowest (kJ/mol) |
| --- | --- | --- |
| 1 | H14-O1-N2-C3 180°; N2-C3-C4-C5 -2° | 0.0 |
| 2 | H14-O1-N2-C3 179°; N2-C3-C4-C5 -150° | 21.2 |

O/N=C/c1cccc2cnoc12

| conformer | shape | energy above the lowest (kJ/mol) |
| --- | --- | --- |
| 1 | H13-O1-N2-C3 180°; N2-C3-C4-C5 0° | 0.0 |
| 2 | H13-O1-N2-C3 180°; N2-C3-C4-C5 179° | 4.3 |